# Calculated isomers of C10H13F3O2 (isolated molecules, 298.15 K, ±1 kJ/mol)

isomer: enthalpy above the lowest of these (kJ/mol)
C=C[C@H](C[C@@H](C=C)C(F)(F)F)C(=O)OC: 1
C=C[C@@H](C[C@@H](C=C)C(=O)OC)C(F)(F)F: 0